Heats of reaction (calculated, gas phase, 298.15 K, ±0.03 eV)

reaction	type	ΔH (eV)
COCCC(S)CC(F)(F)F + ClCl ⇌ COCCC(S)C(Cl)C(F)(F)F + Cl	chlorination of a saturated carbon	-1.134
COCCC(S)CC(F)(F)F + C ⇌ CCC(S)CC(F)(F)F + COC	exchange of groups with methane	0.240
COCCC(S)CC(F)(F)F + C ⇌ CCCOC + FC(F)(F)CCS	exchange of groups with methane	0.142
COCCC(S)CC(F)(F)F + ClCl ⇌ COCCC(S)(Cl)CC(F)(F)F + Cl	chlorination of a saturated carbon	-1.118
CS(=O)(=O)C(CC=O)CCC(N)=O + NO ⇌ CS(=O)(=O)C(CC=NO)CCC(N)=O + O	oxime formation	-0.508
CS(=O)(=O)C(CC=O)CCC(N)=O + C ⇌ CCCC(N)=O + CS(=O)(=O)CCC=O	exchange of groups with methane	0.283
CS(=O)(=O)C(CC=O)CCC(N)=O + CO ⇌ COC(O)CC(CCC(N)=O)S(C)(=O)=O	addition of methanol to the carbonyl group	-0.443
CS(=O)(=O)C(CC=O)CCC(N)=O + CN ⇌ CN=CCC(CCC(N)=O)S(C)(=O)=O + O	imine formation with methylamine	-0.152
CS(=O)(=O)C(CC=O)CCC(N)=O + ClCl ⇌ CS(=O)(=O)C(CC=O)C(Cl)CC(N)=O + Cl	chlorination of a saturated carbon	-1.159
CS(=O)(=O)C(CC=O)CCC(N)=O + ClCl ⇌ CS(=O)(=O)C(CC=O)CC(Cl)C(N)=O + Cl	chlorination of a saturated carbon	-1.131
CS(=O)(=O)C(CC=O)CCC(N)=O + C#N ⇌ CS(=O)(=O)C(CCC(N)=O)CC(O)C#N	addition of hydrogen cyanide to the carbonyl group	-0.535
CS(=O)(=O)C(CC=O)CCC(N)=O + OO ⇌ CS(=O)(=O)C(CCC(N)=O)CC(=O)O + O	oxidation of the C(=O)-H group with hydrogen peroxide	-3.766
CS(=O)(=O)CC(CCC(=O)O)Cc1ccccc1 + ClCl ⇌ CS(=O)(=O)CC(CCC(=O)O)Cc1ccc(Cl)cc1 + Cl	chlorination of the aromatic ring	-1.262
CS(=O)(=O)CC(CCC(=O)O)Cc1ccccc1 + C ⇌ CC(CCC(=O)O)Cc1ccccc1 + CS(C)(=O)=O	exchange of groups with methane	0.163
CS(=O)(=O)CC(CCC(=O)O)Cc1ccccc1 + O[N+](=O)[O-] ⇌ CS(=O)(=O)CC(CCC(=O)O)Cc1ccc([N+](=O)[O-])cc1 + O	nitration of the aromatic ring with nitric acid	-1.314
CS(=O)(=O)CC(CCC(=O)O)Cc1ccccc1 + ClCl ⇌ CS(=O)(=O)CC(Cc1ccccc1)CC(Cl)C(=O)O + Cl	chlorination of a saturated carbon	-1.076
CS(=O)(=O)CC(CCC(=O)O)Cc1ccccc1 + O[N+](=O)[O-] ⇌ CS(=O)(=O)CC(CCC(=O)O)Cc1cccc([N+](=O)[O-])c1 + O	nitration of the aromatic ring with nitric acid	-1.284
CS(=O)(=O)CC(CCC(=O)O)Cc1ccccc1 + ClCl ⇌ CS(=O)(=O)C(Cl)C(CCC(=O)O)Cc1ccccc1 + Cl	chlorination of a saturated carbon	-1.096
CS(=O)(=O)CC(CCC(=O)O)Cc1ccccc1 + ClCl ⇌ CS(=O)(=O)CC(CCC(=O)O)Cc1cccc(Cl)c1 + Cl	chlorination of the aromatic ring	-1.265
CS(=O)(=O)CC(CCC(=O)O)Cc1ccccc1 + CN ⇌ CNC(=O)CCC(Cc1ccccc1)CS(C)(=O)=O + O	condensation of the acid with methylamine	-0.308